Isomers, computed (gas phase, 298.15 K):

C6H10N2 (±0.4 kcal/mol):

isomer	relative enthalpy (kcal/mol)
C#CC/C=N/CCN	53.9
Cc1ccc(CN)[nH]1	0.0
CN(C)c1cc[nH]c1	15.9
N#CC/C=C/CCN	17.5

C8H15F3N2O2S (±0.7 kcal/mol):

isomer	relative enthalpy (kcal/mol)
C[C@@H]1C[C@@H](N)[C@@H](C(F)(F)F)[C@H](S(N)(=O)=O)C1	0.0
CS(=O)(=O)[C@@]1(C(F)(F)F)CCC[C@@H](NN)C1	35.7

C7H13OP (±0.19 kcal/mol):

isomer	relative enthalpy (kcal/mol)
CC(=O)/C(C)=C\P(C)C	3.6
CC(=O)/C(C)=C/P(C)C	0.0

C11H13F6NO2S (±0.3 kcal/mol):

isomer	relative enthalpy (kcal/mol)
CC(=O)[C@@]12C[C@]1(C(F)(F)F)CS[C@@](C)(OC(F)(F)F)[C@H]2N	0.0
CC(=O)[C@@]12C[C@@]1(C(F)(F)F)CS[C@@](C)(OC(F)(F)F)[C@@H]2N	38.0
CC(=O)[C@@]12C[C@@]1(C(F)(F)F)CS[C@@](C)(OC(F)(F)F)[C@H]2N	33.3
CC(=O)[C@@]12C[C@@]1(C(F)(F)F)CS[C@](C)(OC(F)(F)F)[C@H]2N	36.2

C6H5NO (±0.18 kcal/mol):

isomer	relative enthalpy (kcal/mol)
N#CC/C=C/C=C=O	0.0
N#CC/C=C\C=C=O	1.5

C10H11FN2O2 (±0.2 kcal/mol):

isomer	relative enthalpy (kcal/mol)
CN(/C=C\F)Cc1ccc([N+](=O)[O-])cc1	0.6
CN(/C=C/F)Cc1ccc([N+](=O)[O-])cc1	0.0

C7H10F3NO (±0.2 kcal/mol):

isomer	relative enthalpy (kcal/mol)
NC(=O)[C@@H]1CCC[C@H]1C(F)(F)F	0.0
NC(=O)[C@@H]1CCC[C@@H]1C(F)(F)F	2.8

C6H9F3O4 (±0.2 kcal/mol):

isomer	relative enthalpy (kcal/mol)
CC(=O)[C@@H](O)[C@H](O)COC(F)(F)F	0.0
CC(=O)[C@@H](O)[C@@H](O)COC(F)(F)F	1.2